**Molecules in contact, calculated (gas phase, best geometry found, against the relaxed molecules far apart, machine-learned potential, ±0.004 eV)**

| pair | interaction energy (eV) |
| --- | --- |
| C[S@@](=O)C=O with CC=O | -0.284 |
| CC(=O)OC=S with C1CCOC1 | -0.312 |
| C[C@@H](N)C=O with c1cnc[nH]1 | -0.363 |
| C[C@@H](Cl)CO with CC(N)=O | -0.449 |